**Computed reaction thermochemistry (isolated molecules, 298.15 K, machine-learned potential, ±0.03 eV)**

| reaction | ΔH (eV) | Gibbs energy of reaction (eV) |
| --- | --- | --- |
| CC(CCl)CC=O + chlorine (ClCl) -> CC(CC=O)C(Cl)Cl + hydrogen chloride (Cl) | -1.174 | -1.141 |
| CC(CCl)CC=O + methylamine (CN) -> CN=CCC(C)CCl + water (O) | -0.177 | -0.139 |
| CC(CCl)CC=O + water (O) -> CC(CCl)CC(O)O | -0.273 | 0.224 |
| CC(CCl)CC=O + hydroxylamine (NO) -> CC(CCl)CC=NO + water (O) | -0.529 | -0.461 |
| CC(CCl)CC=O + methane (C) -> propanal (CCC=O) + CCCCl | 0.192 | 0.082 |
| CC(CCl)CC=O + methane (C) -> CC(C)CC=O + chloromethane (CCl) | 0.229 | 0.168 |
| CC(CCl)CC=O -> C=C(C)CC=O + hydrogen chloride (Cl) | 0.617 | 0.122 |
| CC(CCl)CC=O + chlorine (ClCl) -> CC(CCl)C(Cl)C=O + hydrogen chloride (Cl) | -1.206 | -1.185 |
| CC(C)(C)c1ccc([N+](=O)[O-])cn1 + chlorine (ClCl) -> CC(C)(C)c1cc(Cl)c([N+](=O)[O-])cn1 + hydrogen chloride (Cl) | -0.993 | -0.966 |
| CC(C)(C)c1ccc([N+](=O)[O-])cn1 + nitric acid (O[N+](=O)[O-]) -> CC(C)(C)c1ncc([N+](=O)[O-])cc1[N+](=O)[O-] + water (O) | -0.832 | -0.768 |
| CC(C)(C)c1ccc([N+](=O)[O-])cn1 + 3 hydrogen ([H][H]) -> CC(C)(C)c1ccc(N)cn1 + 2 water (O) | -4.768 | -4.629 |
| CC(C)(C)c1ccc([N+](=O)[O-])cn1 + nitric acid (O[N+](=O)[O-]) -> CC(C)(C)c1ccc([N+](=O)[O-])c([N+](=O)[O-])n1 + water (O) | -0.848 | -0.783 |
| CC(C)(C)c1ccc([N+](=O)[O-])cn1 + chlorine (ClCl) -> CC(C)(CCl)c1ccc([N+](=O)[O-])cn1 + hydrogen chloride (Cl) | -1.257 | -1.221 |
| CC(C)(C)c1ccc([N+](=O)[O-])cn1 + chlorine (ClCl) -> CC(C)(C)c1ncc([N+](=O)[O-])cc1Cl + hydrogen chloride (Cl) | -1.013 | -0.983 |
| CC(C)(C)c1ccc([N+](=O)[O-])cn1 + methane (C) -> ethane (CC) + CC(C)c1ccc([N+](=O)[O-])cn1 | 0.184 | 0.113 |
| CC(=O)CC(N)c1ccncc1 + chlorine (ClCl) -> CC(=O)CC(N)(Cl)c1ccncc1 + hydrogen chloride (Cl) | -1.438 | -1.372 |
| CC(=O)CC(N)c1ccncc1 + methane (C) -> ethane (CC) + NC(CC=O)c1ccncc1 | 0.449 | 0.431 |
| CC(=O)CC(N)c1ccncc1 + chlorine (ClCl) -> CC(=O)C(Cl)C(N)c1ccncc1 + hydrogen chloride (Cl) | -1.179 | -1.137 |
| CC(=O)CC(N)c1ccncc1 + hydroxylamine (NO) -> CC(CC(N)c1ccncc1)=NO + water (O) | -0.438 | -0.363 |
| CC(=O)CC(N)c1ccncc1 + chlorine (ClCl) -> CC(=O)CC(N)c1ccnc(Cl)c1 + hydrogen chloride (Cl) | -1.344 | -1.315 |
| CC(=O)CC(N)c1ccncc1 + methanol (CO) -> COC(C)(O)CC(N)c1ccncc1 | -0.315 | 0.323 |
| CC(=O)CC(N)c1ccncc1 + chlorine (ClCl) -> CC(=O)CC(N)c1ccncc1Cl + hydrogen chloride (Cl) | -1.263 | -1.221 |
| CC(=O)CC(N)c1ccncc1 + methylamine (CN) -> CN=C(C)CC(N)c1ccncc1 + water (O) | -0.027 | 0.030 |
| N#CN1CCC([N+](=O)[O-])CC1 + 3 hydrogen ([H][H]) -> N#CN1CCC(N)CC1 + 2 water (O) | -4.552 | -4.392 |
| N#CN1CCC([N+](=O)[O-])CC1 + chlorine (ClCl) -> N#CN1CCC([N+](=O)[O-])CC1Cl + hydrogen chloride (Cl) | -1.353 | -1.321 |
| N#CN1CCC([N+](=O)[O-])CC1 + water (O) -> NC(=O)N1CCC([N+](=O)[O-])CC1 | -1.312 | -0.795 |
| N#CN1CCC([N+](=O)[O-])CC1 + chlorine (ClCl) -> N#CN1CCC([N+](=O)[O-])C(Cl)C1 + hydrogen chloride (Cl) | -1.214 | -1.187 |
| NC(O)C(=O)NCO + methane (C) -> CC(N)O + O=CNCO | 0.472 | 0.366 |
| NC(O)C(=O)NCO + methane (C) -> CC(=O)NCO + NCO | 0.383 | 0.247 |
| NC(O)C(=O)NCO -> NC(O)C(=O)NC=O + hydrogen ([H][H]) | 0.492 | 0.113 |
| NC(O)C(=O)NCO + chlorine (ClCl) -> NC(O)C(=O)NC(O)Cl + hydrogen chloride (Cl) | -1.291 | -1.281 |
| NC(O)C(=O)NCO + chlorine (ClCl) -> NC(O)(Cl)C(=O)NCO + hydrogen chloride (Cl) | -1.374 | -1.349 |
| NC(O)C(=O)NCO + water (O) -> NC(O)C(=O)O + NCO | 0.421 | 0.363 |
| NC(O)C(=O)NCO -> NC(=O)C(=O)NCO + hydrogen ([H][H]) | 0.104 | -0.286 |